Electron affinities of radicals, calculated (gas phase, 298.15 K, from a machine-learned potential, ±2 kJ/mol)

radical,anion,electron affinity (kJ/mol)
COC(=O)[CH]C(=O)CC(F)F,COC(=O)[CH-]C(=O)CC(F)F,304
COC(=O)CC(=O)[CH]C(F)F,COC(=O)CC(=O)[CH-]C(F)F,274
COC(=O)[CH]C(=O)CC(N)=O,COC(=O)[CH-]C(=O)CC(N)=O,314
COC(=O)CC(=O)[CH]C(N)=O,COC(=O)CC(=O)[CH-]C(N)=O,291
COC(=O)CC(=O)CC([NH])=O,COC(=O)CC(=O)CC([NH-])=O,323
COC(=O)[CH]C(=O)CC=O,COC(=O)[CH-]C(=O)CC=O,300
COC(=O)CC(=O)[CH]C=O,COC(=O)CC(=O)[CH-]C=O,302
COC(=O)[CH]C(=O)CC=[N+]=[N-],COC(=O)[CH-]C(=O)CC=[N+]=[N-],295
COC(=O)CC(=O)[CH]C=[N+]=[N-],COC(=O)CC(=O)[CH-]C=[N+]=[N-],173
COC(=O)[CH]C(=O)CCO,COC(=O)[CH-]C(=O)CCO,300
COC(=O)CC(=O)[CH]CO,COC(=O)CC(=O)[CH-]CO,226
COC(=O)[CH]C(=O)CF,COC(=O)[CH-]C(=O)CF,294
COC(=O)CC(=O)[CH]F,COC(=O)CC(=O)[CH-]F,196
COC(=O)[CH]C(=O)CN,COC(=O)[CH-]C(=O)CN,281
COC(=O)CC(=O)[CH]N,COC(=O)CC(=O)[CH-]N,128
COC(=O)CC(=O)C[NH],COC(=O)CC(=O)C[NH-],145
COC(=O)[CH]C(=O)CN(C)C,COC(=O)[CH-]C(=O)CN(C)C,268
COC(=O)CC(=O)[CH]N(C)C,COC(=O)CC(=O)[CH-]N(C)C,137
COC(=O)[CH]C(=O)COC(C)=O,COC(=O)[CH-]C(=O)COC(C)=O,294
COC(=O)CC(=O)[CH]OC(C)=O,COC(=O)CC(=O)[CH-]OC(C)=O,198
[CH2]C(=O)OCC(=O)CC(=O)OC,[CH2-]C(=O)OCC(=O)CC(=O)OC,225
COC(=O)CC(=O)COP([O])(=O)O,COC(=O)CC(=O)COP(=O)([O-])O,456
COC(=O)[CH]C(=O)COS(C)(=O)=O,COC(=O)[CH-]C(=O)COS(C)(=O)=O,328
COC(=O)CC(=O)[CH]OS(C)(=O)=O,COC(=O)CC(=O)[CH-]OS(C)(=O)=O,257
[CH2]S(=O)(=O)OCC(=O)CC(=O)OC,[CH2-]S(=O)(=O)OCC(=O)CC(=O)OC,278
COC(=O)[CH]C(=O)CP(C)C,COC(=O)[CH-]C(=O)CP(C)C,278
COC(=O)CC(=O)[CH]P(C)C,COC(=O)CC(=O)[CH-]P(C)C,223